# Vibrations (calculated, isolated molecules, harmonic)

## N#C[SiH2]Cc1ccccc1, C8H9NSi

Harmonic vibrations (cm^-1): 28, 52, 90, 125, 235, 251, 326, 357, 409, 480, 495, 586, 610, 628, 693, 709, 719, 758, 810, 829, 855, 889, 927, 960, 986, 1005, 1019, 1050, 1082, 1136, 1174, 1190, 1203, 1244, 1329, 1364, 1450, 1488, 1532, 1632, 1652, 2237, 2276, 2289, 3044, 3098, 3168, 3177, 3189, 3198, 3210
Zero-point energy: 90.4 kcal/mol
Entropy at 298.15 K (vibrations below 60 cm^-1 counted as 60): 414.6 J/(mol K)
Rotational constants (GHz): 2.025, 0.758, 0.621

## N#CCC#CCB(O)O, C5H6BNO2

Harmonic vibrations (cm^-1): 22, 44, 48, 124, 188, 281, 331, 339, 358, 407, 449, 488, 579, 592, 636, 767, 813, 860, 932, 939, 1031, 1048, 1157, 1187, 1233, 1250, 1348, 1378, 1445, 1459, 1468, 2304, 2321, 3048, 3062, 3089, 3104, 3830, 3856
Zero-point energy: 68.4 kcal/mol
Entropy at 298.15 K (vibrations below 60 cm^-1 counted as 60): 414.0 J/(mol K)
Rotational constants (GHz): 3.496, 0.704, 0.590

## O/N=C/[C@H]1CCOCS1, C5H9NO2S

Harmonic vibrations (cm^-1): 71, 116, 178, 204, 258, 302, 385, 394, 401, 415, 466, 541, 698, 722, 727, 852, 859, 947, 966, 983, 1005, 1034, 1095, 1109, 1147, 1223, 1247, 1283, 1298, 1324, 1340, 1348, 1390, 1418, 1438, 1468, 1479, 1514, 1695, 3013, 3041, 3049, 3058, 3105, 3121, 3126, 3134, 3844
Zero-point energy: 91.3 kcal/mol
Entropy at 298.15 K (vibrations below 60 cm^-1 counted as 60): 387.3 J/(mol K)
Rotational constants (GHz): 2.106, 1.015, 0.884